# Acidities of O=C(O)C1CC(C(F)(F)F)CCC1=O, calculated (gas phase, 298.15 K, ±0.6 kcal/mol)

ion formed: atom, deprotonation enthalpy (kcal/mol)
- O=C(O)[C-]1CC(C(F)(F)F)CCC1=O: C, 322.5
- O=C([O-])C1CC(C(F)(F)F)CCC1=O: O, 328.1